Dissociation curves (computed, isolated molecules, molecules kept rigid in the shapes that they have in contact, zero with the same shapes far apart, ±0.1 kcal/mol):

**N=C=NCCO and ammonia (N), H···N**

distance (Å),interaction energy (kcal/mol)
1.68,-3.6
1.88,-6.9
2.08,-7.6
2.28,-7.2
2.48,-6.2
2.78,-4.6
3.08,-3.1
3.58,-1.4
4.08,-0.4
5.08,0.1
6.08,0.1
8.08,0.0

**CC/C=C/Cl and furan (c1ccoc1), Cl···C**

distance (Å),interaction energy (kcal/mol)
3.16,-1.6
3.36,-3.0
3.56,-3.3
3.76,-3.2
3.96,-2.8
4.26,-2.2
4.56,-1.6
5.06,-1.0
5.56,-0.6
6.56,-0.2
7.56,-0.1
9.56,0.0

**NCCCN and bromomethane (CBr), H···Br**

distance (Å),interaction energy (kcal/mol)
2.44,-3.5
2.64,-4.8
2.84,-5.1
3.04,-4.9
3.24,-4.4
3.54,-3.6
3.84,-2.9
4.34,-1.8
4.84,-1.2
5.84,-0.5
6.84,-0.2
8.84,-0.1

**[SiH3][C@@H]1C=N1 and dimethyl sulfide (CSC), C···S**

distance (Å),interaction energy (kcal/mol)
3.13,-2.2
3.33,-4.1
3.53,-4.6
3.73,-4.3
3.93,-3.8
4.23,-2.9
4.53,-2.2
5.03,-1.4
5.53,-0.9
6.53,-0.4
7.53,-0.2
9.53,-0.1

**acetic acid (CC(=O)O) and acetonitrile (CC#N), H···N**

distance (Å),interaction energy (kcal/mol)
1.57,-3.3
1.77,-7.9
1.97,-8.8
2.17,-8.3
2.37,-7.3
2.67,-5.6
2.97,-4.3
3.47,-2.7
3.97,-1.8
4.97,-0.9
5.97,-0.5
7.97,-0.2

**C=C[C@@H](O)C=O and formaldehyde (C=O), O···C**

distance (Å),interaction energy (kcal/mol)
2.43,-2.6
2.63,-4.7
2.83,-5.1
3.03,-4.9
3.23,-4.3
3.53,-3.5
3.83,-2.7
4.33,-1.8
4.83,-1.2
5.83,-0.6
6.83,-0.3
8.83,-0.1